# Deprotonation enthalpies (calculated, isolated molecules, 298.15 K, machine-learned potential, ±0.02 eV)

## CS(=O)(=O)CC(c1cncnc1)c1cc(N)cc(Cl)c1

ion formed: atom, deprotonation enthalpy (eV)
CS(=O)(=O)CC(c1cncnc1)c1cc([NH-])cc(Cl)c1: N, 14.987
CS(=O)(=O)[CH-]C(c1cncnc1)c1cc(N)cc(Cl)c1: C, 15.328
[CH2-]S(=O)(=O)CC(c1cncnc1)c1cc(N)cc(Cl)c1: C, 15.499

## NC=CS

NC=C[S-]: S, 15.002
[NH-]C=CS: N, 15.784

## O=C(O)CNC(=O)OCBr

O=C([O-])CNC(=O)OCBr: O, 14.309
O=C(O)C[N-]C(=O)OCBr: N, 14.431
O=C(O)[CH-]NC(=O)OCBr: C, 15.246

## c1cc2c(s1)C1NCCCC1OC2

c1cc2c(s1)C1[N-]CCCC1OC2: N, 16.430

## CC(N)CS(C)(=O)=O

[CH2-]S(=O)(=O)CC(C)N: C, 15.786
CC(N)[CH-]S(C)(=O)=O: C, 15.873
CC([NH-])CS(C)(=O)=O: N, 16.301

## C=CC(N)C(=O)OCC(C)(C)C

C=C[C-](N)C(=O)OCC(C)(C)C: C, 15.296
C=CC([NH-])C(=O)OCC(C)(C)C: N, 16.585